Computed enthalpies of homolysis (gas phase, 298.15 K, machine-learned potential, ±0.02 eV):

C=CC(C)CCCC:

bond: radicals formed, enthalpy of homolysis (eV)
- C-C: [CH]=C + C[CH]CCCC, 4.297
- C-C: C=C[CH]CCCC + [CH3], 3.254
- C-C: C=C[CH]C + [CH2]CCC, 3.184
- C-C: [CH2]C(C)C=C + [CH2]CC, 3.876
- C-C: [CH2]CC(C)C=C + [CH2]C, 3.829
- C-C: [CH2]CCC(C)C=C + [CH3], 3.870
- C-H: [CH]=CC(C)CCCC + [H], 4.826
- C-H: C=[C]C(C)CCCC + [H], 4.675
- C-H: C=C[C](C)CCCC + [H], 3.614
- C-H: [CH2]C(C=C)CCCC + [H], 4.418
- C-H: C=CC(C)[CH]CCC + [H], 4.298
- C-H: C=CC(C)C[CH]CC + [H], 4.283
- C-H: C=CC(C)CC[CH]C + [H], 4.270
- C-H: [CH2]CCCC(C)C=C + [H], 4.397

O=C(CB(O)O)NCCF:

- C-C: O=[C]NCCF + [CH2]B(O)O, 3.932
- C-B: [CH2]C(=O)NCCF + O[B]O, 4.627
- B-O: O=C(C[B]O)NCCF + [OH], 6.538
- C-N: O=[C]CB(O)O + [NH]CCF, 4.373
- C-N: [NH]C(=O)CB(O)O + [CH2]CF, 4.310
- C-C: [CH2]NC(=O)CB(O)O + [CH2]F, 3.750
- C-F: [CH2]CNC(=O)CB(O)O + [F], 4.942
- C-H: O=C([CH]B(O)O)NCCF + [H], 4.070
- O-H: [O]B(O)CC(=O)NCCF + [H], 5.045
- N-H: O=C(CB(O)O)[N]CCF + [H], 4.818
- C-H: O=C(CB(O)O)N[CH]CF + [H], 4.084
- C-H: O=C(CB(O)O)NC[CH]F + [H], 4.379

CC#CCC(=O)NCC(F)(F)F:

- C-C: [CH3] + [C]#CCC(=O)NCC(F)(F)F, 5.490
- C-C: [C]#CC + [CH2]C(=O)NCC(F)(F)F, 5.294
- C-C: [CH2]C#CC + O=[C]NCC(F)(F)F, 3.417
- C-N: CC#CC[C]=O + [NH]CC(F)(F)F, 4.349
- C-N: CC#CCC([NH])=O + [CH2]C(F)(F)F, 4.327
- C-C: [CH2]NC(=O)CC#CC + F[C](F)F, 4.020
- C-F: CC#CCC(=O)NC[C](F)F + [F], 5.547
- C-H: [CH2]C#CCC(=O)NCC(F)(F)F + [H], 3.972
- C-H: CC#C[CH]C(=O)NCC(F)(F)F + [H], 3.719
- N-H: CC#CCC(=O)[N]CC(F)(F)F + [H], 4.829
- C-H: CC#CCC(=O)N[CH]C(F)(F)F + [H], 4.098

C=CCCC(O)=CN(C)C:

- C-C: [CH]=C + [CH2]CC(O)=CN(C)C, 4.389
- C-C: [CH2]C=C + [CH2]C(O)=CN(C)C, 2.740
- C-C: [CH2]CC=C + CN(C)C=[C]O, 4.625
- C-O: C=CCC[C]=CN(C)C + [OH], 4.804
- C-N: [CH]=C(O)CCC=C + C[N]C, 4.188
- C-N: C=CCCC(O)=C[N]C + [CH3], 2.572
- C-H: [CH]=CCCC(O)=CN(C)C + [H], 4.822
- C-H: C=[C]CCC(O)=CN(C)C + [H], 4.675
- C-H: C=C[CH]CC(O)=CN(C)C + [H], 3.732
- C-H: C=CC[CH]C(O)=CN(C)C + [H], 3.818
- O-H: C=CCCC([O])=CN(C)C + [H], 3.154
- C-H: C=CCCC(O)=[C]N(C)C + [H], 4.619
- C-H: [CH2]N(C)C=C(O)CCC=C + [H], 4.021

O=C(C[SiH3])C(=O)CC1CCC1:

- C-C: O=[C]C(=O)CC1CCC1 + [CH2][SiH3], 3.607
- C-Si: [CH2]C(=O)C(=O)CC1CCC1 + [SiH3], 3.514
- C-C: O=[C]C[SiH3] + O=[C]CC1CCC1, 3.198
- C-C: O=[C]C(=O)C[SiH3] + [CH2]C1CCC1, 3.627
- C-C: [CH2]C(=O)C(=O)C[SiH3] + [CH]1CCC1, 3.629
- C-H: O=C([CH][SiH3])C(=O)CC1CCC1 + [H], 4.061
- Si-H: O=C(C[SiH2])C(=O)CC1CCC1 + [H], 3.981
- C-H: O=C([CH]C1CCC1)C(=O)C[SiH3] + [H], 3.859
- C-H: O=C(C[SiH3])C(=O)C[C]1CCC1 + [H], 4.226
- C-H: O=C(C[SiH3])C(=O)CC1[CH]CC1 + [H], 4.349
- C-H: O=C(C[SiH3])C(=O)CC1C[CH]C1 + [H], 4.334

C=C(C)CP(C)(C)=O:

- C-C: C=[C]CP(C)(C)=O + [CH3], 4.338
- C-C: C=[C]C + [CH2]P(C)(C)=O, 4.332
- C-P: [CH2]C(=C)C + C[P](C)=O, 3.175
- C-P: C=C(C)C[P](C)=O + [CH3], 3.726
- C-H: [CH]=C(C)CP(C)(C)=O + [H], 4.855
- C-H: [CH2]C(=C)CP(C)(C)=O + [H], 3.863
- C-H: C=C(C)[CH]P(C)(C)=O + [H], 3.848
- C-H: [CH2]P(C)(=O)CC(=C)C + [H], 4.467